# Computed enthalpies of homolysis (isolated molecules, 298.15 K, from a machine-learned potential, ±2 kJ/mol)

## C#CC(CO)CC(C)C

bond: radicals formed; enthalpy of homolysis (kJ/mol)
- C-C: C#C[CH]CC(C)C + [CH2]O; 317.5
- C-C: C#C[CH]CO + [CH2]C(C)C; 333.9
- C-H: C#C[C](CO)CC(C)C + hydrogen atom ([H]); 369.7
- C-C: C#CC(CO)C[CH]C + methyl radical ([CH3]); 370.8
- C-C: C#CC([CH2])CO + isopropyl radical (C[CH]C); 371.5
- C-H: C#CC([CH]O)CC(C)C + hydrogen atom ([H]); 401.6
- C-O: C#CC([CH2])CC(C)C + hydroxyl radical ([OH]); 403.4
- C-H: C#CC(CO)C[C](C)C + hydrogen atom ([H]); 406.5
- C-H: C#CC([CH]C(C)C)CO + hydrogen atom ([H]); 419.2
- C-H: C#CC(CO)CC([CH2])C + hydrogen atom ([H]); 426.5
- O-H: C#CC(C[O])CC(C)C + hydrogen atom ([H]); 442.1
- C-C: [C]#C + CC(C)C[CH]CO; 524.8
- C-H: [C]#CC(CO)CC(C)C + hydrogen atom ([H]); 556.1

## CC(=O)c1nc(C2CC2)cs1

- C-C: methyl radical ([CH3]) + O=[C]c1nc(C2CC2)cs1; 370.7
- C-H: [CH2]C(=O)c1nc(C2CC2)cs1 + hydrogen atom ([H]); 401.0
- C-C: acetyl radical (C[C]=O) + [c]1nc(C2CC2)cs1; 403.9
- C-H: CC(=O)c1nc([C]2CC2)cs1 + hydrogen atom ([H]); 415.6
- C-H: CC(=O)c1nc(C2[CH]C2)cs1 + hydrogen atom ([H]); 453.9
- C-C: CC(=O)c1n[c]cs1 + [CH]1CC1; 483.0
- C-H: CC(=O)c1nc(C2CC2)[c]s1 + hydrogen atom ([H]); 493.0

## CC(=O)OCNCC(C)(C)C

- C-C: [CH2]NCOC(C)=O + tert-butyl radical (C[C](C)C); 337.2
- C-O: CC([O])=O + [CH2]NCC(C)(C)C; 366.0
- C-N: [CH2]OC(C)=O + CC(C)(C)C[NH]; 366.9
- C-C: C[C](C)CNCOC(C)=O + methyl radical ([CH3]); 367.2
- C-N: CC(=O)OC[NH] + [CH2]C(C)(C)C; 367.9
- C-C: methyl radical ([CH3]) + CC(C)(C)CNCO[C]=O; 388.0
- C-H: CC(=O)OCN[CH]C(C)(C)C + hydrogen atom ([H]); 390.7
- C-H: CC(=O)O[CH]NCC(C)(C)C + hydrogen atom ([H]); 409.5
- N-H: CC(=O)OC[N]CC(C)(C)C + hydrogen atom ([H]); 409.9
- C-H: [CH2]C(=O)OCNCC(C)(C)C + hydrogen atom ([H]); 411.9
- C-O: acetyl radical (C[C]=O) + CC(C)(C)CNC[O]; 422.5
- C-H: [CH2]C(C)(C)CNCOC(C)=O + hydrogen atom ([H]); 426.9